Bonds broken and formed, calculated (gas phase, 298.15 K, bond dissociation enthalpies in kcal/mol, machine-learned potential, ±0.6 kcal/mol)

COC(=O)OCc1ccccc1 + chlorine (ClCl) -> O=C(OCCl)OCc1ccccc1 + hydrogen chloride (Cl): ΔH -28.2 kcal/mol
  broken: C-H in COC(=O)OCc1ccccc1 99.8, Cl-Cl in chlorine (ClCl) 57.8
  formed: C-Cl in O=C(OCCl)OCc1ccccc1 82.8, H-Cl in hydrogen chloride (Cl) 103.0

COCCOC(=O)OCF + bromine (BrBr) -> COCBr + O=C(OCF)OCBr: ΔH -4.8 kcal/mol
  broken: C-C in COCCOC(=O)OCF 86.7, Br-Br in bromine (BrBr) 46.0
  formed: C-Br in COCBr 69.3, C-Br in O=C(OCF)OCBr 68.2